**Isomers (computed, isolated molecules, 298.15 K, machine-learned potential, ±1 kJ/mol)**

C15H26NP:

isomer: ΔH relative to the lowest isomer listed (kJ/mol)
- C#C[C@@]12C[C@@H](P(C)C)CCC[C@@H]1CCCCN2: 3.6
- C#C[C@@]12C[C@@H](P(C)C)CCC[C@H]1CCCCN2: 8.5
- C#C[C@@]12C[C@H](P(C)C)CCC[C@@H]1CCCCN2: 0.0
- C#C[C@@]12C[C@H](P(C)C)CCC[C@H]1CCCCN2: 7.3

C5H8BrNO2:

- CO/C(CC=O)=N/CBr: 0.0
- CO/C(CC=O)=N\CBr: 18.1